Proton affinities of COC(=O)CC(N=O)[N+](=O)[O-] (computed, gas phase, 298.15 K, ±2 kJ/mol)

ion formed: atom | proton affinity (kJ/mol)
COC(=[OH+])CC(N=O)[N+](=O)[O-]: O | 819.2